Tautomeric equilibria (calculated, gas phase, 298.15 K, machine-learned potential, ±0.016 eV)

tautomer A: tautomer B; ΔH (A to B) (eV); ΔG (A to B) (eV)
- COc1cc(=S)[nH][nH]1: COc1cc(S)n[nH]1; -0.345; -0.386
- COC1=NNC(=S)C1: COc1cc(S)n[nH]1; -0.042; -0.070
- COc1cc(S)[nH]n1: COc1cc(S)n[nH]1; 0.103; 0.096
- COC1=NN=C(S)C1: COc1cc(S)n[nH]1; -0.406; -0.423